**Computed geometry (isolated molecules, Å, at the energy minimum)**

23
C10H10O3
H -1.21 -0.31 -0.03
H 0.39 2.06 0.97
C 0.99 -2.70 -1.43
H -3.26 2.96 0.07
H 0.34 -3.55 -1.42
H 2.22 1.26 -0.27
C 2.18 -2.44 -2.02
O -1.88 2.54 1.63
H -3.05 0.81 1.37
H 0.11 -1.17 1.97
C 2.53 -1.11 -1.64
C -2.15 1.29 1.00
C 1.52 -0.65 -0.84
C -2.28 2.54 0.26
O -1.56 -0.59 2.94
C 1.36 0.62 -0.18
O 0.57 -1.63 -0.71
C -0.98 0.36 0.80
C -0.79 -0.54 2.01
H -1.50 2.82 -0.44
H 3.41 -0.55 -1.92
H 2.74 -3.11 -2.65
C 0.31 1.08 0.52

Structure: O=C[C@H](/C=C\c1ccco1)[C@@H]1CO1

41
C15H19N3O4
C -2.95 -0.06 0.83
C -1.23 0.54 -1.26
O 2.26 0.51 -1.35
O 0.30 -1.45 -2.51
C 2.06 -1.33 0.79
C 1.66 3.84 -1.85
H -3.64 -0.30 1.63
H 0.42 -3.72 -0.86
C 1.50 2.99 -1.02
H -0.52 3.37 -2.31
H 2.54 -1.51 2.88
H 0.40 -0.78 3.70
H -2.71 3.40 -0.98
H 0.95 -0.81 -2.20
H -3.45 2.03 0.83
C -2.18 -1.06 0.26
O -1.43 3.04 -2.40
C 0.35 -2.72 -0.44
C -1.99 1.55 -0.67
H -1.22 -2.57 -1.86
H -0.60 0.78 -2.10
H 1.53 -2.81 2.28
C -2.85 1.25 0.38
H -2.28 -2.08 0.61
C -0.49 -1.88 -1.42
H 1.30 1.11 2.51
O 1.28 2.12 -0.06
C -1.30 -0.76 -0.78
N -1.84 2.90 -1.05
H -0.23 0.92 1.63
C 0.48 -0.90 2.62
N 1.44 0.03 0.71
H 3.14 -1.18 0.69
C 1.72 0.81 -0.32
N 1.72 -2.28 -0.21
H 1.86 4.59 -2.57
H -0.16 -2.81 0.52
H 2.19 -2.08 -1.08
C 1.70 -1.74 2.23
C 0.70 0.43 1.91
H -0.43 -1.36 2.26

Structure: C#COC(=O)N1CCC[C@H]1NC[C@H](O)c1cccc(NO)c1

42
C17H21N3O
H 2.51 0.32 -1.79
H 0.69 -1.44 2.02
H -0.82 1.90 1.15
H -3.22 2.28 0.66
C 2.94 -0.81 -6.29
H -2.42 2.59 2.99
C 1.08 0.58 2.68
O 0.53 -1.21 -0.58
H 1.41 1.49 2.18
C -1.25 0.00 3.22
H 1.44 -2.34 -6.49
H -0.46 -2.75 -2.27
H -1.56 -1.05 1.34
C 2.28 -0.58 -3.74
C 0.50 -0.42 1.66
C 1.14 -0.27 0.31
N 3.27 0.21 -4.25
C 1.97 -0.41 -2.36
C -0.07 0.89 3.67
H 1.95 0.17 3.19
H -0.35 1.95 3.61
C 0.98 -1.21 -1.85
C -1.47 1.04 0.92
H -1.11 -0.98 3.69
C 1.94 -1.63 -5.85
H 3.28 -0.83 -7.32
C -3.05 1.73 2.75
H 2.21 -0.46 0.36
H -3.57 0.59 1.00
C -1.02 -0.18 1.72
H 0.20 0.70 4.70
C -2.63 0.52 3.59
H -4.07 2.01 2.98
C 1.58 -1.52 -4.50
H -3.36 -0.27 3.43
N 0.59 -2.31 -3.97
H -1.37 0.85 -0.15
N 3.59 0.09 -5.51
H 0.99 0.74 -0.09
C -2.91 1.42 1.26
H -2.67 0.77 4.65
C 0.32 -2.14 -2.71

Structure: c1cc2ncc(OC[C@H]3CC[C@H]4CCCC[C@H]43)cc2nn1

42
C17H21N3O
C -0.35 -4.06 -1.90
H -1.32 2.34 3.50
H -2.06 1.85 1.27
H 2.69 3.94 -0.57
N 0.47 -6.14 -2.44
H 2.32 4.52 1.82
H -0.01 4.47 2.73
N 0.62 -5.01 -1.80
C 1.46 4.42 1.15
H -3.03 -1.39 -2.17
H 1.55 0.61 1.84
H 3.13 2.18 1.05
C -0.15 1.05 0.61
C 0.03 -0.35 0.06
C 2.21 2.12 0.47
H -2.53 -5.65 -3.93
C -1.65 -5.45 -3.33
H 1.22 5.42 0.79
C 1.13 1.50 1.35
C -2.28 -2.16 -2.10
C 1.85 3.52 -0.02
H 0.12 -1.07 0.88
H 1.34 2.53 3.25
C -1.12 -1.89 -1.30
H -0.37 0.86 3.57
H 0.92 -0.42 -0.56
H -0.66 -7.33 -3.67
H -0.58 3.76 1.23
H -1.79 0.21 1.79
C -1.30 1.17 1.63
O -1.12 -0.67 -0.72
C -0.64 -6.36 -3.18
H 2.42 1.46 -0.38
H -0.33 1.71 -0.24
H 1.01 3.46 -0.72
C 0.28 3.82 1.91
C -0.15 -2.84 -1.20
N -2.49 -3.27 -2.76
C -0.65 1.70 2.93
C -1.52 -4.23 -2.66
H 0.76 -2.73 -0.62
C 0.60 2.43 2.45

Structure: c1cc2ncc(OC[C@H]3CC[C@@H]4CCCC[C@@H]43)cc2nn1

29
C11H14O4
H 2.20 -0.11 3.36
H 3.43 0.62 0.77
H -0.57 2.23 -0.55
H -2.35 -1.79 -3.78
C 1.29 0.05 1.66
H 1.62 -1.39 -1.16
H 1.40 -1.02 1.43
C 0.63 0.46 -0.72
C -2.17 -0.71 -3.80
C -0.13 -1.13 -2.38
H -0.22 1.38 2.43
C 0.78 -0.75 -1.39
H -2.18 1.55 -2.29
C -1.21 -0.31 -2.71
C 1.57 0.84 0.39
O 0.50 -1.05 4.12
O 2.90 0.58 -0.03
O 2.30 0.45 2.58
H -1.66 -0.81 4.76
C -0.10 0.32 2.22
H -3.12 -0.20 -3.69
H 1.45 1.90 0.62
C -0.44 1.28 -1.06
H 0.00 -2.07 -2.89
O -1.60 -0.33 3.92
C -0.33 -0.43 3.50
H -1.77 -0.46 -4.78
C -1.35 0.90 -2.04
H -0.87 0.03 1.51

Structure: Cc1ccc([C@H](O)[C@@H](O)CC(=O)O)cc1

22
C7H9NO5
C 0.29 -0.06 -1.44
C -0.26 -0.84 0.78
C 0.69 0.09 0.02
H 1.71 -0.30 0.09
O -2.78 -1.41 -2.50
O -2.33 0.27 -1.20
H -0.42 -1.90 -2.44
C -0.56 -1.97 -0.22
H 0.27 -2.67 -0.26
O 0.64 0.63 -2.36
O 1.96 0.88 2.39
H 1.70 3.03 3.08
H -0.32 1.94 0.50
C 0.70 1.54 0.45
H 0.19 -1.22 1.70
O 1.23 2.99 2.23
H -1.17 -0.31 1.03
C -0.64 -1.28 -1.58
H 1.23 2.15 -0.28
H -1.46 -2.53 0.01
C 1.36 1.73 1.78
N -2.03 -0.76 -1.79

Structure: O=C(O)C[C@H]1CC[C@@H]([N+](=O)[O-])C1=O